Electron affinities of radicals, calculated (isolated molecules, 298.15 K, machine-learned potential, ±2 kJ/mol)

| radical | anion | electron affinity (kJ/mol) |
| --- | --- | --- |
| c1noc2c1CCC[N]2 | c1noc2c1CCC[N-]2 | 178 |
| [O]CCOC(=O)CBr | O=C(CBr)OCC[O-] | 222 |
| [O]c1coc(F)n1 | [O-]c1coc(F)n1 | 225 |
| OCN1CCOC([S])C1 | OCN1CCOC([S-])C1 | 230 |
| O=C([CH]Br)OCCO | O=C([CH-]Br)OCCO | 238 |
| [O]CN1CCOC(S)C1 | [O-]CN1CCOC(S)C1 | 239 |